**Calculated conformers (isolated molecules, atoms numbered as in the SMILES, hydrogens last, machine-learned potential, ±0.1 kcal/mol)**

C#Cc1occc1NS(=O)(=O)c1ccccc1

| conformer | shape | ΔE (kcal/mol) |
| --- | --- | --- |
| 1 | C6-C7-N8-S9 61°; C7-N8-S9-O10 175°; N8-S9-C12-C13 92° | 0.00 |
| 2 | C6-C7-N8-S9 -65°; C7-N8-S9-O10 53°; N8-S9-C12-C13 -92° | 0.01 |
| 3 | C6-C7-N8-S9 93°; C7-N8-S9-O10 57°; N8-S9-C12-C13 92° | 3.37 |

CC[C@@H](C#N)Cc1ccc(N)cc1

| conformer | shape | ΔE (kcal/mol) |
| --- | --- | --- |
| 1 | C1-C2-C3-C4 61°; C2-C3-C6-C7 64°; C3-C6-C7-C8 75°; C9-C10-N11-H24 156° | 0.00 |
| 2 | C1-C2-C3-C4 60°; C2-C3-C6-C7 174°; C3-C6-C7-C8 91°; C9-C10-N11-H24 -27° | 0.08 |
| 3 | C1-C2-C3-C4 61°; C2-C3-C6-C7 -58°; C3-C6-C7-C8 97°; C9-C10-N11-H24 -27° | 0.14 |
| 4 | C1-C2-C3-C4 -61°; C2-C3-C6-C7 61°; C3-C6-C7-C8 72°; C9-C10-N11-H24 27° | 0.35 |
| 5 | C1-C2-C3-C4 171°; C2-C3-C6-C7 -57°; C3-C6-C7-C8 101°; C9-C10-N11-H24 -27° | 0.71 |

O=C(Nc1ccc2nccnc2c1)c1ccccn1

| conformer | shape | ΔE (kcal/mol) |
| --- | --- | --- |
| 1 | O1-C2-N3-C4 -1°; C2-N3-C4-C5 180°; O1-C2-C14-C15 0°; hydrogen bond N3-H···N19 2.10 Å | 0.00 |
| 2 | O1-C2-N3-C4 0°; C2-N3-C4-C5 -2°; O1-C2-C14-C15 1°; hydrogen bond N3-H···N19 2.09 Å | 0.02 |

CC(=O)C[C@@H]1CC[C@@H](c2ccc(F)cc2)C1=O

| conformer | shape | ΔE (kcal/mol) |
| --- | --- | --- |
| 1 | C1-C2-C4-C5 178°; C2-C4-C5-C6 66°; C7-C8-C9-C10 -180° | 0.00 |
| 2 | C1-C2-C4-C5 -176°; C2-C4-C5-C6 64°; C7-C8-C9-C10 67° | 0.01 |
| 3 | C1-C2-C4-C5 176°; C2-C4-C5-C6 -74°; C7-C8-C9-C10 178° | 0.90 |
| 4 | C1-C2-C4-C5 177°; C2-C4-C5-C6 -74°; C7-C8-C9-C10 -97° | 1.02 |
| 5 | C1-C2-C4-C5 -140°; C2-C4-C5-C6 -169°; C7-C8-C9-C10 75° | 1.42 |